Computed heats of reaction (gas phase, 298.15 K, ±0.6 kcal/mol)

reaction	type	heat of reaction (kcal/mol)	ΔG (kcal/mol)
C=CC(CO)SC=CC=O + hydrogen chloride, Cl = C=CC(CO)SC(Cl)CC=O	addition of hydrogen chloride to the C=C bond	-6.9	3.3
C=CC(CO)SC=CC=O + water, O = C=CC(CO)SC=CC(O)O	hydration of the carbonyl group	-1.7	9.4
C=CC(CO)SC=CC=O = C=CC(=C)SC=CC=O + water, O	loss of water	5.4	-5.9
C=CC(CO)SC=CC=O + hydrogen chloride, Cl = CC(Cl)C(CO)SC=CC=O	addition of hydrogen chloride to the C=C bond	-14.9	-4.4
C=CC(CO)SC=CC=O + hydrogen, [H][H] = CCC(CO)SC=CC=O	hydrogenation of the C=C bond	-30.1	-21.8
C=CC(CO)SC=CC=O + 1,3-butadiene, C=CC=C = O=CC=CSC(CO)C1CC=CCC1	Diels-Alder reaction with 1,3-butadiene	-39.3	-24.2
C=CC(CO)SC=CC=O + hydrogen peroxide, OO = C=CC(CO)SC=CC(=O)O + water, O	oxidation of the C(=O)-H group with hydrogen peroxide	-86.5	-85.5
C=CC(CO)SC=CC=O + hydrogen bromide, Br = C=CC(CO)SCC(Br)C=O	addition of hydrogen bromide to the C=C bond	-11.1	0.2
C=CC(CO)SC=CO + methane, C = C=CC(C)SC=CO + methanol, CO	exchange of groups with methane	5.9	3.7
C=CC(CO)SC=CO + hydrogen, [H][H] = CCC(CO)SC=CO	hydrogenation of the C=C bond	-30.3	-21.4
C=CC(CO)SC=CO = C=CC(=C)SC=CO + water, O	loss of water	6.5	-4.3
C=CC(CO)SC=CO + water, O = CC(O)C(CO)SC=CO	addition of water to the C=C bond	-11.2	0.5
C=CC(CO)SC=CO + water, O = C=CC(CO)SC(O)CO	addition of water to the C=C bond	-5.1	6.6
C=CC(CO)SC=CO + 1,3-butadiene, C=CC=C = OC=CSC(CO)C1CC=CCC1	Diels-Alder reaction with 1,3-butadiene	-38.1	-22.0
C=CC(CO)SC=CO + hydrogen chloride, Cl = C=CC(CO)SCC(O)Cl	addition of hydrogen chloride to the C=C bond	-11.1	-0.2
C=CC(CO)SC=CO + chlorine, ClCl = C=CC(SC=CO)C(O)Cl + hydrogen chloride, Cl	chlorination of a saturated carbon	-32.1	-31.3
C=CC(Cc1ccccc1)SC=CCO + nitric acid, O[N+](=O)[O-] = C=CC(Cc1ccccc1[N+](=O)[O-])SC=CCO + water, O	nitration of the aromatic ring with nitric acid	-27.5	-26.3
C=CC(Cc1ccccc1)SC=CCO + chlorine, ClCl = C=CC(Cc1ccc(Cl)cc1)SC=CCO + hydrogen chloride, Cl	chlorination of the aromatic ring	-29.5	-29.4
C=CC(Cc1ccccc1)SC=CCO = C=CC(Cc1ccccc1)SC=CC=O + hydrogen, [H][H]	loss of hydrogen from the alcohol	13.4	3.8
C=CC(Cc1ccccc1)SC=CCO + methane, C = C=CSC(C=C)Cc1ccccc1 + ethanol, CCO	exchange of groups with methane	5.1	1.8
C=CC(Cc1ccccc1)SC=CCO + hydrogen bromide, Br = CC(Br)C(Cc1ccccc1)SC=CCO	addition of hydrogen bromide to the C=C bond	-18.1	-7.0
C=CC(Cc1ccccc1)SC=CCO + 1,3-butadiene, C=CC=C = C=CC(Cc1ccccc1)SC1CC=CCC1CO	Diels-Alder reaction with 1,3-butadiene	-40.3	-24.9
C=CC(Cc1ccccc1)SC=CCO + chlorine, ClCl = C=CC(Cc1ccccc1)SC=CC(O)Cl + hydrogen chloride, Cl	chlorination of a saturated carbon	-33.4	-32.6
C=CC(Cc1ccccc1)SC=CCO + hydrogen, [H][H] = C=CC(Cc1ccccc1)SCCCO	hydrogenation of the C=C bond	-27.4	-19.5